Electron affinities of radicals (computed, isolated molecules, 298.15 K, ±2 kJ/mol)

radical                        anion                           electron affinity (kJ/mol)
CC([NH])C1CCCCC1               CC([NH-])C1CCCCC1               88.0
C#CCC=CC[NH]                   C#CCC=CC[NH-]                   93.6
COC(=O)c1ccccc1C[NH]           COC(=O)c1ccccc1C[NH-]           103.9
NC(=O)[C]1CCC(Cc2ccccc2)C1     NC(=O)[C-]1CCC(Cc2ccccc2)C1     130.1
CC(=O)[CH]C=CCC(C)(C)C         CC(=O)[CH-]C=CCC(C)(C)C         174.4
CC(=O)N[C](C=O)CCc1ccccc1      CC(=O)N[C-](C=O)CCc1ccccc1      183.9
[CH2]C(=O)NC(C=O)CCc1ccccc1    [CH2-]C(=O)NC(C=O)CCc1ccccc1    190.9
[CH2]C(=O)CC=CCC(C)(C)C        [CH2-]C(=O)CC=CCC(C)(C)C        192.4
[CH2]C(=O)Nc1ccc(OC(C)=O)nc1   [CH2-]C(=O)Nc1ccc(OC(C)=O)nc1   216.4
[CH2]C(=O)Oc1ccc(NC(C)=O)cn1   [CH2-]C(=O)Oc1ccc(NC(C)=O)cn1   236.3
[O]N=C(Cc1ccc(Cl)cc1)c1ccncc1  [O-]N=C(Cc1ccc(Cl)cc1)c1ccncc1  248.4
[CH2]S(=O)(=O)N1CCOC(O)C1      [CH2-]S(=O)(=O)N1CCOC(O)C1      250.2
[C]#CC(C)COC                   [C-]#CC(C)COC                   287.6
[C]#CCC=CCN                    [C-]#CCC=CCN                    293.4
[NH]C(=O)C1CCC(Cc2ccccc2)C1    [NH-]C(=O)C1CCC(Cc2ccccc2)C1    298.1
CC(=O)[N]c1ccc(OC(C)=O)nc1     CC(=O)[N-]c1ccc(OC(C)=O)nc1     298.9
CS(=O)(=O)N1CCOC([O])C1        CS(=O)(=O)N1CCOC([O-])C1        302.3
CC(=O)[N]C(C=O)CCc1ccccc1      CC(=O)[N-]C(C=O)CCc1ccccc1      314.6
[C]#CCCOC(=O)OCc1ccc(C#N)cc1   [C-]#CCCOC(=O)OCc1ccc(C#N)cc1   343.9